Enthalpies of isomers, computed (isolated molecules, 298.15 K)

C14H21NO (±0.011 eV):

isomer,ΔH relative to the lowest isomer listed (eV)
COc1ccc([C@H]2CC[C@@H](CN)CC2)cc1,0.066
COc1ccc([C@H]2CC[C@H](CN)CC2)cc1,0.000

C7H11NO3 (±0.009 eV):

isomer,ΔH relative to the lowest isomer listed (eV)
COC(=O)[C@@H]1CC[C@@H]1C(N)=O,0.135
COC(=O)[C@@H]1CC[C@H]1C(N)=O,0.000

C13H13N3S (±0.03 eV):

isomer,ΔH relative to the lowest isomer listed (eV)
C(=N\c1ccc2ccccc2n1)/[C@@H]1NCCS1,0.329
c1cc(Cc2ccnc3c2CSCC3)ncn1,0.000

C11H16O2 (±0.01 eV):

isomer,ΔH relative to the lowest isomer listed (eV)
CC(=O)O[C@H]1C=C[C@@H](C(C)C)C=C1,0.002
CC(=O)O[C@H]1C=C[C@H](C(C)C)C=C1,0.000

C4H7NO2Si (±0.016 eV):

isomer,ΔH relative to the lowest isomer listed (eV)
N#C[SiH2]OC[C@@H]1CO1,0.869
N#CCCO[SiH2]C=O,0.542
N#C[C@@H](C[SiH3])C(=O)O,0.462
C#C[SiH2]OCC(N)=O,0.432
N#C[C@@H]([SiH3])CC(=O)O,0.273
N#CC[SiH2]OCC=O,0.000

C6H9NO4 (±0.009 eV):

isomer,ΔH relative to the lowest isomer listed (eV)
CC[C@@H]1C[C@H]([N+](=O)[O-])OC1=O,0.100
CC[C@@H]1C[C@@H]([N+](=O)[O-])OC1=O,0.000

C13H21N3O2S (±0.04 eV):

isomer,ΔH relative to the lowest isomer listed (eV)
O=S(=O)(Nc1ccn[nH]1)[C@@H]1CCCC[C@@H]2CCC[C@H]21,1.217
CC[C@@H](O)[C@@H]1SCCCC[C@H]1Nc1nccc(O)n1,0.000

C14H20FNOS2 (±0.013 eV):

isomer,ΔH relative to the lowest isomer listed (eV)
Fc1ccsc1CN[C@@]12CCCCC[C@@H]1SCOC2,0.146
Fc1ccsc1CN[C@@]12CCCCC[C@H]1SCOC2,0.000